Calculated reaction thermochemistry (isolated molecules, 298.15 K, ±0.6 kcal/mol):

| reaction | type | heat of reaction (kcal/mol) |
| --- | --- | --- |
| O=CCC=CC[N+](=O)[O-] + Br = O=CCCC(Br)C[N+](=O)[O-] | addition of hydrogen bromide to the C=C bond | -17.2 |
| O=CCC=CC[N+](=O)[O-] + Cl = O=CCCC(Cl)C[N+](=O)[O-] | addition of hydrogen chloride to the C=C bond | -15.1 |
| O=CCC=CC[N+](=O)[O-] + C#N = N#CC(O)CC=CC[N+](=O)[O-] | addition of hydrogen cyanide to the carbonyl group | -13.7 |
| O=CCC=CC[N+](=O)[O-] + OO = O=C(O)CC=CC[N+](=O)[O-] + O | oxidation of the C(=O)-H group with hydrogen peroxide | -88.6 |
| O=NOCC=CCBr + ClCl = O=NOCC=CC(Cl)Br + Cl | chlorination of a saturated carbon | -25.6 |
| O=NOCC=CCBr + O = OCC=CCBr + O=NO | hydrolysis of the nitrite | 4.8 |
| O=NOCC=CCBr + [H][H] = O=NOCCCCBr | hydrogenation of the C=C bond | -30.3 |
| O=NOCC=CCBr + C = CBr + CC=CCON=O | exchange of groups with methane | 3.0 |
| O=NOCC=CCF + ClCl = O=NOCC=CC(F)Cl + Cl | chlorination of a saturated carbon | -30.1 |
| O=NOCC=CCF + C = C=CCON=O + CCF | exchange of groups with methane | 3.3 |
| O=NOCC=CCF + ClCl = O=NOC(Cl)C=CCF + Cl | chlorination of a saturated carbon | -29.8 |
| O=NOCC=CCF + Cl = O=NOCC(Cl)CCF | addition of hydrogen chloride to the C=C bond | -16.8 |
| O=[N+]([O-])CC=CCBr + 3 [H][H] = NCC=CCBr + 2 O | reduction of the nitro group with hydrogen | -104.4 |
| O=[N+]([O-])CC=CCBr + Cl = O=[N+]([O-])CCC(Cl)CBr | addition of hydrogen chloride to the C=C bond | -15.9 |
| O=[N+]([O-])CC=CCBr + Br = O=[N+]([O-])CC(Br)CCBr | addition of hydrogen bromide to the C=C bond | -17.1 |
| O=[N+]([O-])CC=CCBr + C = CC=CCBr + C[N+](=O)[O-] | exchange of groups with methane | 2.1 |